Proton affinities of O=C(O)c1cccnc1[N+](=O)[O-], computed (isolated molecules, 298.15 K, machine-learned potential, ±2 kJ/mol)

ion formed: atom; proton affinity (kJ/mol)
O=C(O)c1ccc[nH+]c1[N+](=O)[O-]: N; 852
O=[N+]([O-])c1ncccc1C(O)=[OH+]: O; 824